Computed geometry and vibrations (isolated molecules, Å, at the energy minimum):

CN([C@H]1CCC[C@@](F)(P(C)C)C1)[C@]1(CO)CNC[C@H]1F, C14H27F2N2OP:

47
CN([C@H]1CCC[C@@](F)(P(C)C)C1)[C@]1(CO)CNC[C@H]1F
H 2.171 -2.607 -3.930
H 0.780 2.380 1.235
C -0.345 0.508 -0.273
H -1.270 2.192 -1.223
H 0.463 2.376 -0.987
H 1.165 0.848 2.048
C -2.243 0.797 3.008
C 0.996 -0.241 -0.332
H 1.028 -1.063 0.384
H -1.112 -0.187 -0.615
C 1.242 0.345 -2.760
H -2.746 -1.210 0.381
H -1.760 -1.879 2.727
C 0.366 1.553 1.812
N -3.895 -0.485 1.986
C 3.056 -2.143 -3.496
H 0.010 1.965 2.753
H 2.091 1.007 -2.574
H 5.064 -1.165 -1.479
F -1.866 0.207 4.222
C -1.615 0.053 1.798
H 4.086 0.197 -2.041
C -2.870 -0.300 0.966
H 1.364 -0.074 -3.758
C 1.273 -0.771 -1.731
P 2.778 -1.883 -1.699
H 3.282 -1.222 -4.033
H -1.918 1.831 3.057
H -3.082 0.538 0.287
C -3.749 0.689 2.833
F 0.217 -1.658 -2.066
H -0.097 -0.846 3.869
H -0.016 1.975 -3.388
H -0.886 0.505 -2.988
H -4.249 0.575 3.792
C -0.992 -1.287 2.224
C 4.107 -0.656 -1.363
C -0.057 1.146 -2.681
H -4.820 -0.561 1.586
H 3.891 -2.832 -3.617
H 1.806 0.444 -0.073
H 4.045 -0.305 -0.334
H -0.701 -1.824 1.321
N -0.743 0.972 1.062
H -4.107 1.608 2.350
O 0.178 -1.178 3.011
C -0.318 1.663 -1.270

Vibrational wavenumbers, cm⁻¹: 28, 32, 35, 58, 79, 112, 125, 165, 170, 181, 199, 206, 213, 227, 229, 248, 254, 261, 276, 290, 302, 317, 332, 361, 366, 391, 404, 420, 439, 443, 456, 488, 513, 543, 594, 620, 683, 691, 729, 731, 799, 811, 825, 852, 870, 876, 878, 889, 905, 910, 921, 946, 960, 964, 981, 997, 1012, 1040, 1050, 1068, 1078, 1094, 1094, 1112, 1116, 1124, 1151, 1153, 1160, 1176, 1212, 1228, 1230, 1239, 1257, 1276, 1283, 1299, 1310, 1312, 1316, 1328, 1335, 1340, 1356, 1369, 1377, 1382, 1390, 1395, 1408, 1432, 1438, 1450, 1468, 1468, 1470, 1474, 1481, 1483, 1486, 1493, 1500, 1501, 1505, 1519, 1523, 1536, 2969, 2970, 3020, 3030, 3031, 3033, 3040, 3042, 3044, 3049, 3080, 3085, 3089, 3092, 3095, 3100, 3102, 3108, 3112, 3115, 3120, 3122, 3130, 3130, 3140, 3550, 3843
Zero-point energy: 257.5 kcal/mol
Entropy at 298.15 K (vibrations below 60 cm^-1 counted as 60): 628.0 J/(mol K)
Rotational constants (GHz): 0.614, 0.168, 0.157

NC(=O)[C@H]1C[C@H](NO)OCO1, C5H10N2O4:

21
NC(=O)[C@H]1C[C@H](NO)OCO1
O -3.449 -0.019 -0.796
H 2.833 -0.302 1.473
H -1.566 -1.380 -1.521
H -0.665 -1.381 2.363
O 2.534 1.592 -1.030
C 0.801 0.481 0.152
C 0.197 -0.184 -1.078
O 0.706 -0.401 1.262
C -1.212 -0.674 -0.769
H 0.268 1.410 0.380
H -1.194 0.209 1.705
H -1.981 1.043 -1.487
H 0.806 -1.047 -1.344
C -0.642 -0.716 1.508
H -3.821 0.134 0.075
O -1.226 -1.411 0.442
C 2.250 0.852 -0.107
H 0.207 0.512 -1.916
H 4.117 0.517 0.615
N -2.108 0.462 -0.666
N 3.145 0.303 0.737

Vibrational wavenumbers, cm⁻¹: 41, 87, 109, 157, 196, 257, 285, 299, 316, 338, 374, 429, 501, 555, 581, 619, 628, 715, 737, 849, 882, 924, 978, 999, 1011, 1042, 1076, 1105, 1119, 1136, 1170, 1218, 1261, 1296, 1318, 1351, 1359, 1363, 1393, 1412, 1429, 1448, 1475, 1508, 1521, 1612, 1768, 3022, 3026, 3066, 3076, 3124, 3159, 3506, 3607, 3750, 3841
Zero-point energy: 107.8 kcal/mol
Entropy at 298.15 K (vibrations below 60 cm^-1 counted as 60): 423.4 J/(mol K)
Rotational constants (GHz): 2.333, 0.683, 0.576

NC(=O)[C@H]1C[C@@H](NO)OCO1, C5H10N2O4:

21
NC(=O)[C@H]1C[C@@H](NO)OCO1
H -3.967 0.920 -0.021
C -2.200 0.357 -0.844
C 0.280 0.548 -0.624
C -0.920 -0.383 -0.500
N 2.691 0.634 -0.171
O -2.342 0.848 -1.948
O 2.501 1.753 0.705
C 0.193 -1.580 1.146
H 0.131 1.416 0.016
H -0.828 -1.209 -1.216
H 3.439 0.108 0.268
O -0.998 -0.913 0.816
N -3.113 0.423 0.145
H 0.386 0.874 -1.656
H 1.745 -1.021 -0.842
H 2.673 2.498 0.125
H 0.351 -2.399 0.428
H 0.077 -1.965 2.153
O 1.297 -0.729 1.143
C 1.519 -0.189 -0.161
H -2.916 0.010 1.037

Vibrational wavenumbers, cm⁻¹: 39, 90, 120, 156, 188, 273, 290, 315, 330, 361, 392, 441, 464, 514, 565, 617, 653, 707, 757, 849, 871, 902, 960, 992, 1057, 1079, 1098, 1106, 1114, 1148, 1176, 1226, 1247, 1268, 1313, 1353, 1362, 1370, 1386, 1424, 1430, 1441, 1484, 1515, 1521, 1612, 1770, 2959, 2987, 3003, 3081, 3144, 3156, 3496, 3608, 3750, 3832
Zero-point energy: 107.7 kcal/mol
Entropy at 298.15 K (vibrations below 60 cm^-1 counted as 60): 421.7 J/(mol K)
Rotational constants (GHz): 1.927, 0.720, 0.598

Sc1ccccc1C1CC1, C9H10S:

20
Sc1ccccc1C1CC1
H 2.576 -0.417 -2.419
C -1.905 0.276 1.353
H 0.216 0.332 -2.291
C -1.756 -0.985 1.916
C 0.743 0.230 -1.350
H -2.653 0.955 1.740
C -0.109 -0.197 -0.208
C -1.088 0.672 0.295
H -2.393 -1.280 2.737
H 2.006 1.987 -1.881
H 1.997 1.567 -0.106
C 2.179 -0.193 -1.441
H 2.575 -0.797 -0.638
C 1.843 1.237 -1.122
S -1.229 2.267 -0.450
C 0.019 -1.458 0.370
H -2.315 2.636 0.237
H -0.676 -2.840 1.857
H 0.765 -2.135 -0.024
C -0.793 -1.857 1.425

Vibrational wavenumbers, cm⁻¹: 65, 116, 154, 186, 235, 273, 324, 401, 450, 478, 524, 577, 686, 739, 755, 761, 806, 833, 875, 914, 941, 956, 960, 994, 1052, 1057, 1076, 1084, 1104, 1130, 1154, 1176, 1203, 1207, 1247, 1303, 1312, 1404, 1472, 1474, 1507, 1521, 1614, 1641, 2711, 3143, 3147, 3152, 3178, 3184, 3196, 3209, 3234, 3247
Zero-point energy: 101.7 kcal/mol
Entropy at 298.15 K (vibrations below 60 cm^-1 counted as 60): 395.3 J/(mol K)
Rotational constants (GHz): 1.550, 1.129, 0.682